# Calculated conformers of N/C=C\OCc1ccc(C(F)(F)F)cc1 (gas phase, atoms numbered as in the SMILES, hydrogens last, ±0.1 kcal/mol)

conformer: shape | ΔE (kcal/mol)
1: H16-N1-C2-C3 153°; C2-C3-O4-C5 144°; C3-O4-C5-C6 -70°; O4-C5-C6-C7 -17°; C8-C9-C10-F11 -102° | 0.00
2: H16-N1-C2-C3 -153°; C2-C3-O4-C5 -143°; C3-O4-C5-C6 68°; O4-C5-C6-C7 -162°; C8-C9-C10-F11 101° | 0.02
3: H16-N1-C2-C3 18°; C2-C3-O4-C5 -170°; C3-O4-C5-C6 -71°; O4-C5-C6-C7 156°; C8-C9-C10-F11 -95° | 0.63
4: H16-N1-C2-C3 -18°; C2-C3-O4-C5 -151°; C3-O4-C5-C6 -69°; O4-C5-C6-C7 -32°; C8-C9-C10-F11 148° | 0.86
5: H16-N1-C2-C3 -17°; C2-C3-O4-C5 141°; C3-O4-C5-C6 -70°; O4-C5-C6-C7 -67°; C8-C9-C10-F11 -168° | 0.89